# Calculated bond strengths (gas phase, 298.15 K, from a machine-learned potential, ±2 kJ/mol)

## CC(=O)Nc1cc[nH]c(=O)c1

bond	radicals formed	bond dissociation enthalpy (kJ/mol)
C-H	CC(=O)Nc1[c]c[nH]c(=O)c1 + hydrogen atom, [H]	488.8
C-H	CC(=O)Nc1[c]c(=O)[nH]cc1 + hydrogen atom, [H]	485.4
C-H	CC(=O)Nc1c[c][nH]c(=O)c1 + hydrogen atom, [H]	471.4
C-N	CC([NH])=O + O=c1c[c]cc[nH]1	455.6
N-H	CC(=O)[N]c1cc[nH]c(=O)c1 + hydrogen atom, [H]	412.2
C-H	[CH2]C(=O)Nc1cc[nH]c(=O)c1 + hydrogen atom, [H]	410.0
N-H	CC(=O)NC1=CC(=O)[N]C=C1 + hydrogen atom, [H]	407.0
C-C	methyl radical, [CH3] + O=[C]Nc1cc[nH]c(=O)c1	365.1
C-N	acetyl radical, C[C]=O + [NH]c1cc[nH]c(=O)c1	355.2

## C=CCc1ccc(CC=C)s1

bond	radicals formed	bond dissociation enthalpy (kJ/mol)
C-H	C=CCc1[c]cc(CC=C)s1 + hydrogen atom, [H]	481.7
C-H	[CH]=CCc1ccc(CC=C)s1 + hydrogen atom, [H]	466.4
C-H	C=[C]Cc1ccc(CC=C)s1 + hydrogen atom, [H]	452.4
C-C	allyl radical, [CH2]C=C + C=CCc1cc[c]s1	388.2
C-C	vinyl radical, [CH]=C + [CH2]c1ccc(CC=C)s1	355.9
C-H	C=C[CH]c1ccc(CC=C)s1 + hydrogen atom, [H]	324.2

## NC(=S)CC(F)F

bond	radicals formed	bond dissociation enthalpy (kJ/mol)
C-F	NC(=S)C[CH]F + fluorine atom, [F]	503.6
C-H	NC(=S)C[C](F)F + hydrogen atom, [H]	427.4
C-N	amino radical, [NH2] + FC(F)C[C]=S	414.3
N-H	[NH]C(=S)CC(F)F + hydrogen atom, [H]	404.0
C-H	NC(=S)[CH]C(F)F + hydrogen atom, [H]	389.9
C-C	N[C]=S + [CH2]C(F)F	361.0
C-C	[CH2]C(N)=S + F[CH]F	356.9

## Cc1cccc(S(=O)(=O)NCC(N)=O)c1

bond	radicals formed	bond dissociation enthalpy (kJ/mol)
C-H	Cc1cc[c]c(S(=O)(=O)NCC(N)=O)c1 + hydrogen atom, [H]	479.1
C-H	Cc1[c]c(S(=O)(=O)NCC(N)=O)ccc1 + hydrogen atom, [H]	477.9
C-H	Cc1[c]ccc(S(=O)(=O)NCC(N)=O)c1 + hydrogen atom, [H]	472.1
C-H	Cc1c[c]cc(S(=O)(=O)NCC(N)=O)c1 + hydrogen atom, [H]	472.1
N-H	Cc1cccc(S(=O)(=O)NCC([NH])=O)c1 + hydrogen atom, [H]	471.4
C-C	methyl radical, [CH3] + NC(=O)CNS(=O)(=O)c1c[c]ccc1	435.2
N-H	Cc1cccc(S(=O)(=O)[N]CC(N)=O)c1 + hydrogen atom, [H]	426.0
C-N	Cc1cccc(S(=O)(=O)NC[C]=O)c1 + amino radical, [NH2]	420.4
C-H	[CH2]c1cccc(S(=O)(=O)NCC(N)=O)c1 + hydrogen atom, [H]	376.3
C-N	Cc1cccc(S([NH])(=O)=O)c1 + [CH2]C(N)=O	363.3
C-H	Cc1cccc(S(=O)(=O)N[CH]C(N)=O)c1 + hydrogen atom, [H]	360.8
C-S	Cc1c[c]ccc1 + NC(=O)CN[S](=O)=O	358.8
C-C	[CH2]NS(=O)(=O)c1cccc(C)c1 + N[C]=O	348.9
N-S	Cc1cccc([S](=O)=O)c1 + [NH]CC(N)=O	304.3

## C=Cc1cc(C)cc(N)c1

bond	radicals formed	bond dissociation enthalpy (kJ/mol)
C-C	vinyl radical, [CH]=C + Cc1c[c]cc(N)c1	483.8
C-H	C=Cc1[c]c(C)cc(N)c1 + hydrogen atom, [H]	476.3
C-H	C=Cc1cc(C)[c]c(N)c1 + hydrogen atom, [H]	474.4
C-H	C=Cc1[c]c(N)cc(C)c1 + hydrogen atom, [H]	473.3
C-H	[CH]=Cc1cc(C)cc(N)c1 + hydrogen atom, [H]	463.7
C-N	C=Cc1c[c]cc(C)c1 + amino radical, [NH2]	434.9
C-H	C=[C]c1cc(C)cc(N)c1 + hydrogen atom, [H]	431.8
C-C	C=Cc1c[c]cc(N)c1 + methyl radical, [CH3]	431.2
N-H	C=Cc1cc(C)cc([NH])c1 + hydrogen atom, [H]	379.3
C-H	[CH2]c1cc(N)cc(C=C)c1 + hydrogen atom, [H]	374.8

## CC(C)(C)CCCCCBr

bond	radicals formed	bond dissociation enthalpy (kJ/mol)
C-H	[CH2]C(C)(C)CCCCCBr + hydrogen atom, [H]	426.9
C-H	CC(C)(C)[CH]CCCCBr + hydrogen atom, [H]	416.0
C-H	CC(C)(C)CC[CH]CCBr + hydrogen atom, [H]	415.6
C-H	CC(C)(C)CCCC[CH]Br + hydrogen atom, [H]	413.5
C-H	CC(C)(C)C[CH]CCCBr + hydrogen atom, [H]	409.4
C-H	CC(C)(C)CCC[CH]CBr + hydrogen atom, [H]	400.8
C-C	[CH2]CCCC(C)(C)C + [CH2]Br	376.1
C-C	[CH2]C(C)(C)C + [CH2]CCCBr	370.9
C-C	[CH2]CC(C)(C)C + [CH2]CCBr	370.8
C-C	[CH2]CCC(C)(C)C + [CH2]CBr	365.4
C-C	methyl radical, [CH3] + C[C](C)CCCCCBr	363.5
C-C	tert-butyl radical, C[C](C)C + [CH2]CCCCBr	359.2
C-Br	[CH2]CCCCC(C)(C)C + bromine atom, [Br]	298.9

## FCC1CCN=N1

bond	radicals formed	bond dissociation enthalpy (kJ/mol)
C-F	fluorine atom, [F] + [CH2]C1CCN=N1	471.2
C-H	F[CH]C1CCN=N1 + hydrogen atom, [H]	416.3
C-H	FCC1[CH]CN=N1 + hydrogen atom, [H]	414.9
C-H	FCC1C[CH]N=N1 + hydrogen atom, [H]	361.1
C-H	FC[C]1CCN=N1 + hydrogen atom, [H]	356.8
C-C	[CH2]F + [CH]1CCN=N1	326.6

## C=CC(OC=CCC)B(O)O

bond	radicals formed	bond dissociation enthalpy (kJ/mol)
B-O	C=CC([B]O)OC=CCC + hydroxyl radical, [OH]	632.9
O-H	C=CC(OC=CCC)B([O])O + hydrogen atom, [H]	482.6
C-H	[CH]=CC(OC=CCC)B(O)O + hydrogen atom, [H]	467.6
C-H	C=CC(OC=[C]CC)B(O)O + hydrogen atom, [H]	465.7
C-H	C=CC(O[C]=CCC)B(O)O + hydrogen atom, [H]	458.1
C-H	C=[C]C(OC=CCC)B(O)O + hydrogen atom, [H]	457.4
C-C	[CH]=COC(C=C)B(O)O + ethyl radical, [CH2]C	426.5
C-H	[CH2]CC=COC(C=C)B(O)O + hydrogen atom, [H]	424.9
C-O	C=CC([O])B(O)O + [CH]=CCC	405.8
C-C	vinyl radical, [CH]=C + CCC=CO[CH]B(O)O	374.7
C-B	C=C[CH]OC=CCC + O[B]O	357.7
C-H	C=CC(OC=C[CH]C)B(O)O + hydrogen atom, [H]	352.2
C-H	C=C[C](OC=CCC)B(O)O + hydrogen atom, [H]	328.7
C-C	[CH2]C=COC(C=C)B(O)O + methyl radical, [CH3]	312.0
C-O	C=C[CH]B(O)O + CCC=C[O]	184.1